Bond dissociation enthalpies of CCCC(O)CCC (calculated, gas phase, 298.15 K, machine-learned potential, ±0.5 kcal/mol)

bond,radicals formed,bond dissociation enthalpy (kcal/mol)
O-H,CCCC([O])CCC + hydrogen atom ([H]),105.8
C-H,[CH2]CCC(O)CCC + hydrogen atom ([H]),101.7
C-H,CC[CH]C(O)CCC + hydrogen atom ([H]),99.6
C-H,C[CH]CC(O)CCC + hydrogen atom ([H]),98.1
C-O,CCC[CH]CCC + hydroxyl radical ([OH]),95.4
C-H,CCC[C](O)CCC + hydrogen atom ([H]),94.4
C-C,ethyl radical ([CH2]C) + [CH2]C(O)CCC,88.9
C-C,methyl radical ([CH3]) + [CH2]CC(O)CCC,88.5
C-C,[CH2]CC + CCC[CH]O,86.3